**Calculated conformers (gas phase, atoms numbered as in the SMILES, hydrogens last, ±0.004 eV)**

Cl/C=C/CCl:

conformer  shape              energy above the lowest (eV)
1          C2-C3-C4-Cl5 117°  0.000
2          C2-C3-C4-Cl5 0°    0.025

Cl/C=C\Cc1ccccc1:

conformer  shape                               energy above the lowest (eV)
1          C2-C3-C4-C5 109°; C3-C4-C5-C6 109°  0.000
2          C2-C3-C4-C5 -117°; C3-C4-C5-C6 71°  0.001

Cl/C=C/c1cccs1:

conformer  shape             energy above the lowest (eV)
1          C2-C3-C4-C5 179°  0.000
2          C2-C3-C4-C5 -2°   0.050

Cl/C=C\c1cccs1:

conformer  shape              energy above the lowest (eV)
1          C2-C3-C4-C5 -179°  0.000
2          C2-C3-C4-C5 0°     0.042

ClC/C=C/Oc1ccccc1:

conformer  shape                                                  energy above the lowest (eV)
1          Cl1-C2-C3-C4 115°; C3-C4-O5-C6 154°; C4-O5-C6-C7 153°  0.000
2          Cl1-C2-C3-C4 111°; C3-C4-O5-C6 -156°; C4-O5-C6-C7 30°  0.006
3          Cl1-C2-C3-C4 113°; C3-C4-O5-C6 3°; C4-O5-C6-C7 -100°   0.011

ClC/C=C/c1ccccc1:

conformer  shape                                energy above the lowest (eV)
1          Cl1-C2-C3-C4 117°; C3-C4-C5-C6 -8°   0.000
2          Cl1-C2-C3-C4 -1°; C3-C4-C5-C6 -165°  0.038